Computed conformers (gas phase, atoms numbered as in the SMILES, hydrogens last, from a machine-learned potential, ±0.4 kJ/mol)

ClCC(Cl)Cl

conformer	shape	energy above the lowest (kJ/mol)
1	Cl1-C2-C3-Cl4 66°	0.00
2	Cl1-C2-C3-Cl4 -62°	5.85

SC(Cl)Cl

conformer	shape	energy above the lowest (kJ/mol)
1	H5-S1-C2-Cl3 62°	0.00
2	H5-S1-C2-Cl3 -180°	1.42